Acidities of NC(=O)COc1cccc([N+](=O)[O-])c1, computed (gas phase, 298.15 K, ±0.6 kcal/mol):

ion formed,atom,deprotonation enthalpy (kcal/mol)
[NH-]C(=O)COc1cccc([N+](=O)[O-])c1,N,346.3
NC(=O)[CH-]Oc1cccc([N+](=O)[O-])c1,C,359.5